Effects of one substituent, calculated (gas phase, 298.15 K, from a machine-learned potential, ±0.6 kcal/mol)

Bond dissociation enthalpy:

substituent: molecule, product, bond dissociation enthalpy (kcal/mol)
- dihydroxyboryl: OB(O)C(O)(O)Cc1ccc(F)cc1, OB(O)[C](O)Cc1ccc(F)cc1 + [OH], 87.2
- propynyl: CC#CC(O)(O)Cc1ccc(F)cc1, CC#C[C](O)Cc1ccc(F)cc1 + [OH], 87.8
- chloromethyl: OC(O)(CCl)Cc1ccc(F)cc1, [OH] + O[C](CCl)Cc1ccc(F)cc1, 97.9
- tert-butyl: CC(C)(C)C(O)(O)Cc1ccc(F)cc1, CC(C)(C)[C](O)Cc1ccc(F)cc1 + [OH], 99.7
- H: OC(O)Cc1ccc(F)cc1, [OH] + O[CH]Cc1ccc(F)cc1, 100.4
- propargyl: C#CCC(O)(O)Cc1ccc(F)cc1, C#CC[C](O)Cc1ccc(F)cc1 + [OH], 100.7

- dimethylamino: CN(C)c1nccc(CO)n1, CN(C)c1n[c]cc(CO)n1 + [H], 106.3
- tert-butyl: CC(C)(C)c1nccc(CO)n1, CC(C)(C)c1n[c]cc(CO)n1 + [H], 106.6
- isopropyl: CC(C)c1nccc(CO)n1, CC(C)c1n[c]cc(CO)n1 + [H], 106.9
- cyclopropyl: OCc1ccnc(C2CC2)n1, OCc1c[c]nc(C2CC2)n1 + [H], 106.9
- phenyl: OCc1ccnc(-c2ccccc2)n1, OCc1c[c]nc(-c2ccccc2)n1 + [H], 106.9
- vinyl: C=Cc1nccc(CO)n1, C=Cc1n[c]cc(CO)n1 + [H], 106.9
- methyl: Cc1nccc(CO)n1, Cc1n[c]cc(CO)n1 + [H], 107.0
- ethyl: CCc1nccc(CO)n1, CCc1n[c]cc(CO)n1 + [H], 107.1
- amino: Nc1nccc(CO)n1, Nc1n[c]cc(CO)n1 + [H], 107.2
- aminomethyl: NCc1nccc(CO)n1, NCc1n[c]cc(CO)n1 + [H], 107.2
- benzyl: OCc1ccnc(Cc2ccccc2)n1, OCc1c[c]nc(Cc2ccccc2)n1 + [H], 107.3
- methylthio: CSc1nccc(CO)n1, CSc1n[c]cc(CO)n1 + [H], 107.4
- H: OCc1ccncn1, OCc1c[c]ncn1 + [H], 107.5
- ethynyl: C#Cc1nccc(CO)n1, C#Cc1n[c]cc(CO)n1 + [H], 107.6
- acetamido: CC(=O)Nc1nccc(CO)n1, CC(=O)Nc1n[c]cc(CO)n1 + [H], 107.7
- methoxycarbonyl: COC(=O)c1nccc(CO)n1, COC(=O)c1n[c]cc(CO)n1 + [H], 107.7
- methoxy: COc1nccc(CO)n1, COc1n[c]cc(CO)n1 + [H], 107.7
- mercapto: OCc1ccnc(S)n1, OCc1c[c]nc(S)n1 + [H], 107.8
- acetyl: CC(=O)c1nccc(CO)n1, CC(=O)c1n[c]cc(CO)n1 + [H], 107.9
- carbamoyl: NC(=O)c1nccc(CO)n1, NC(=O)c1n[c]cc(CO)n1 + [H], 108.2
- formyl: O=Cc1nccc(CO)n1, O=Cc1n[c]cc(CO)n1 + [H], 108.2
- hydroxy: OCc1ccnc(O)n1, OCc1c[c]nc(O)n1 + [H], 108.3
- cyano: N#Cc1nccc(CO)n1, N#Cc1n[c]cc(CO)n1 + [H], 108.3
- hydroxymethyl: OCc1ccnc(CO)n1, OCc1c[c]nc(CO)n1 + [H], 108.3
- bromo: OCc1ccnc(Br)n1, OCc1c[c]nc(Br)n1 + [H], 108.3
- chloro: OCc1ccnc(Cl)n1, OCc1c[c]nc(Cl)n1 + [H], 108.3
- trifluoromethyl: OCc1ccnc(C(F)(F)F)n1, OCc1c[c]nc(C(F)(F)F)n1 + [H], 108.4
- acetoxy: CC(=O)Oc1nccc(CO)n1, CC(=O)Oc1n[c]cc(CO)n1 + [H], 108.4
- methylsulfonyl: CS(=O)(=O)c1nccc(CO)n1, CS(=O)(=O)c1n[c]cc(CO)n1 + [H], 108.7
- fluoro: OCc1ccnc(F)n1, OCc1c[c]nc(F)n1 + [H], 108.8
- nitro: O=[N+]([O-])c1nccc(CO)n1, O=[N+]([O-])c1n[c]cc(CO)n1 + [H], 109.1
- carboxy: O=C(O)c1nccc(CO)n1, O=C(O)c1n[c]cc(CO)n1 + [H], 109.2

Hydrolysis of the C(=O)-N bond with O:

substituent: molecule, product, reaction enthalpy (kcal/mol)
- fluoro: O=C(NC(F)S)c1ccccc1, NC(F)S + O=C(O)c1ccccc1, -0.2
- chloro: O=C(NC(S)Cl)c1ccccc1, NC(S)Cl + O=C(O)c1ccccc1, 0.4
- bromo: O=C(NC(S)Br)c1ccccc1, NC(S)Br + O=C(O)c1ccccc1, 0.5
- nitro: O=C(NC(S)[N+](=O)[O-])c1ccccc1, NC(S)[N+](=O)[O-] + O=C(O)c1ccccc1, 0.9
- acetoxy: CC(=O)OC(S)NC(=O)c1ccccc1, CC(=O)OC(N)S + O=C(O)c1ccccc1, 1.6
- dimethylamino: CN(C)C(S)NC(=O)c1ccccc1, CN(C)C(N)S + O=C(O)c1ccccc1, 1.7
- methoxy: COC(S)NC(=O)c1ccccc1, COC(N)S + O=C(O)c1ccccc1, 1.9
- acetyl: CC(=O)C(S)NC(=O)c1ccccc1, CC(=O)C(N)S + O=C(O)c1ccccc1, 2.6
- methylsulfonyl: CS(=O)(=O)C(S)NC(=O)c1ccccc1, CS(=O)(=O)C(N)S + O=C(O)c1ccccc1, 2.8
- trifluoromethyl: O=C(NC(S)C(F)(F)F)c1ccccc1, NC(S)C(F)(F)F + O=C(O)c1ccccc1, 2.9
- hydroxymethyl: O=C(NC(S)CO)c1ccccc1, NC(S)CO + O=C(O)c1ccccc1, 3.0
- amino: NC(S)NC(=O)c1ccccc1, NC(N)S + O=C(O)c1ccccc1, 3.0
- hydroxy: O=C(NC(O)S)c1ccccc1, NC(O)S + O=C(O)c1ccccc1, 3.0
- methylthio: CSC(S)NC(=O)c1ccccc1, CSC(N)S + O=C(O)c1ccccc1, 3.2
- mercapto: O=C(NC(S)S)c1ccccc1, NC(S)S + O=C(O)c1ccccc1, 3.3
- methoxycarbonyl: COC(=O)C(S)NC(=O)c1ccccc1, COC(=O)C(N)S + O=C(O)c1ccccc1, 3.8
- carboxy: O=C(NC(S)C(=O)O)c1ccccc1, NC(S)C(=O)O + O=C(O)c1ccccc1, 3.9
- cyano: N#CC(S)NC(=O)c1ccccc1, N#CC(N)S + O=C(O)c1ccccc1, 3.9
- vinyl: C=CC(S)NC(=O)c1ccccc1, C=CC(N)S + O=C(O)c1ccccc1, 4.6
- H: O=C(NCS)c1ccccc1, NCS + O=C(O)c1ccccc1, 4.7
- ethynyl: C#CC(S)NC(=O)c1ccccc1, C#CC(N)S + O=C(O)c1ccccc1, 4.7
- benzyl: O=C(NC(S)Cc1ccccc1)c1ccccc1, NC(S)Cc1ccccc1 + O=C(O)c1ccccc1, 4.7
- isopropyl: CC(C)C(S)NC(=O)c1ccccc1, CC(C)C(N)S + O=C(O)c1ccccc1, 4.8
- methyl: CC(S)NC(=O)c1ccccc1, CC(N)S + O=C(O)c1ccccc1, 4.8
- tert-butyl: CC(C)(C)C(S)NC(=O)c1ccccc1, CC(C)(C)C(N)S + O=C(O)c1ccccc1, 4.9
- ethyl: CCC(S)NC(=O)c1ccccc1, CCC(N)S + O=C(O)c1ccccc1, 5.0
- phenyl: O=C(NC(S)c1ccccc1)c1ccccc1, NC(S)c1ccccc1 + O=C(O)c1ccccc1, 5.3
- cyclopropyl: O=C(NC(S)C1CC1)c1ccccc1, NC(S)C1CC1 + O=C(O)c1ccccc1, 5.5
- formyl: O=CC(S)NC(=O)c1ccccc1, NC(S)C=O + O=C(O)c1ccccc1, 5.5
- aminomethyl: NCC(S)NC(=O)c1ccccc1, NCC(N)S + O=C(O)c1ccccc1, 6.3